Isomers (calculated, gas phase, 298.15 K)

C4H7NO3 (±0.4 kcal/mol)

isomer	enthalpy above the lowest of these (kcal/mol)
NC(=O)/C=C/COO	78.9
NC(=O)/C=C/C(O)O	14.1
NC(=O)[C@@H](O)CC=O	6.6
NC(=O)/C=C(\O)CO	6.5
NC/C(O)=C/C(=O)O	4.4
CC(=O)[C@@H](O)C(N)=O	0.0

C12H18F3NO2S (±0.3 kcal/mol)

isomer	enthalpy above the lowest of these (kcal/mol)
CS[C@@H]1C[C@@](O)(F)[C@](C)(F)O[C@]1(F)C(C)(C)CC#N	3.9
CS[C@@H]1C[C@@](O)(F)[C@@](C)(F)O[C@@]1(F)C(C)(C)CC#N	1.9
CS[C@@H]1C[C@@](O)(F)[C@@](C)(F)O[C@]1(F)C(C)(C)CC#N	1.2
CS[C@@H]1C[C@@](O)(F)[C@](C)(F)O[C@@]1(F)C(C)(C)CC#N	0.0

C15H21NS2 (±0.3 kcal/mol)

isomer	enthalpy above the lowest of these (kcal/mol)
Nc1cccc(CC[C@@H]2C[C@H]3CCCS[C@@H]3S2)c1	1.1
Nc1cccc(CC[C@@H]2C[C@@H]3CCCS[C@H]3S2)c1	1.0
Nc1cccc(CC[C@@H]2C[C@@H]3CCCS[C@@H]3S2)c1	0.4
Nc1cccc(CC[C@@H]2C[C@H]3CCCS[C@H]3S2)c1	0.0

C6H13NSi (±0.18 kcal/mol)

isomer	enthalpy above the lowest of these (kcal/mol)
[SiH3]C/N=C\C1CCC1	2.7
[SiH3]C/N=C/C1CCC1	0.0

C10H10N2O2 (±0.2 kcal/mol)

isomer	enthalpy above the lowest of these (kcal/mol)
Nc1ccc(/C=C\C=N/C(=O)O)cc1	5.5
Nc1ccc(/C=C\C=N\C(=O)O)cc1	3.5
Nc1ccc(/C=C/C=N\C(=O)O)cc1	1.9
Nc1ccc(/C=C/C=N/C(=O)O)cc1	0.0

C8H11FN6S (±0.3 kcal/mol)

isomer	enthalpy above the lowest of these (kcal/mol)
C[C@@H](Cc1c[nH]nn1)[C@H](CF)c1nnns1	0.4
C[C@@H](Cc1c[nH]nn1)[C@@H](CF)c1nnns1	0.0

C13H12N2O3 (±0.8 kcal/mol)

isomer	enthalpy above the lowest of these (kcal/mol)
O=[N+]([O-])c1ccc(-c2cc(C3CCC3)on2)cc1	115.0
C=C[C@@H](CC#N)O/C=C\c1ccc([N+](=O)[O-])cc1	108.4
C[C@@](C=O)(c1ccccc1)c1cnoc1/C=N/O	87.0
O=C(NOc1ccccc1)NOc1ccccc1	80.1
O=C(O)[C@@H](NOc1ccccc1)c1ccncc1	43.6
O=Cc1ccc(C(=O)[C@@H]2CCOC2)c2cn[nH]c12	28.9
O=C(O)c1ccc(/C=C/n2cc(CO)cn2)cc1	23.0
O=C(OCOCc1cnccn1)c1ccccc1	20.0
CC(=O)NCC(=O)C(=O)Cc1ccc(C#N)cc1	9.2
COc1ccc(-c2nccc(OC(C)=O)n2)cc1	8.9
CC(=O)Nc1ccccc1C(=O)Nc1ccco1	0.0

C14H22O5 (±0.8 kcal/mol)

isomer	enthalpy above the lowest of these (kcal/mol)
C=C[C@@H]1[C@@H](C)[C@@](C=O)(C(=O)OC)C[C@@]1(CO)CCO	23.7
COC(=O)CC1(OC(=O)[C@@H]2CCCCO2)CCCC1	0.0